Acidities (calculated, gas phase, 298.15 K, machine-learned potential, ±2 kJ/mol)

C=CC1CC1=O

ion formed,atom,deprotonation enthalpy (kJ/mol)
C=C[C-]1CC1=O,C,1481.3
C=CC1[CH-]C1=O,C,1504.0

C=CC(C=NO)NC(=C)c1cnnnc1NN

ion formed,atom,deprotonation enthalpy (kJ/mol)
C=CC(C=NO)NC(=C)c1cnnnc1[N-]N,N,1395.4
C=CC(C=NO)[N-]C(=C)c1cnnnc1NN,N,1420.6
C=CC(C=N[O-])NC(=C)c1cnnnc1NN,O,1427.4
C=CC(C=NO)NC(=C)c1cnnnc1N[NH-],N,1519.2

CN1CC(F)CC1=O

ion formed,atom,deprotonation enthalpy (kJ/mol)
CN1CC(F)[CH-]C1=O,C,1516.4

Cc1ccc(CC(=O)N(C)CF)cc1

ion formed,atom,deprotonation enthalpy (kJ/mol)
Cc1ccc([CH-]C(=O)N(C)CF)cc1,C,1474.7